Computed proton affinities (gas phase, 298.15 K, ±0.4 kcal/mol)

**ClCc1ccccn1**

| ion formed | atom | proton affinity (kcal/mol) |
| --- | --- | --- |
| ClCc1cccc[nH+]1 | N | 223.2 |

**Clc1cccnc1**

| ion formed | atom | proton affinity (kcal/mol) |
| --- | --- | --- |
| Clc1ccc[nH+]c1 | N | 216.7 |